Calculated deprotonation enthalpies of OCCN1CCCC1 (isolated molecules, 298.15 K, ±0.5 kcal/mol)

ion formed	atom	deprotonation enthalpy (kcal/mol)
[O-]CCN1CCCC1	O	376.6